## Geometry and vibrations (computed, isolated molecules, Å, at the energy minimum)

### CN[C@@]12CC[C@H](N)[C@@H]1CNC2, C8H17N3

28
CN[C@@]12CC[C@H](N)[C@@H]1CNC2
C -1.750 0.171 2.533
N -0.755 0.810 1.683
C -0.239 -0.032 0.604
C -1.294 -0.736 -0.278
C -0.652 -0.767 -1.662
C -0.017 0.624 -1.762
N 0.915 0.885 -2.851
C 0.608 0.827 -0.376
C 2.044 0.291 -0.204
N 2.098 -0.352 1.110
C 0.798 -1.012 1.190
H -1.296 -0.655 3.077
H -2.617 -0.221 1.990
H -2.102 0.892 3.267
H -1.155 1.647 1.277
H -1.571 -1.721 0.099
H -2.203 -0.129 -0.314
H -1.356 -0.972 -2.468
H 0.134 -1.527 -1.705
H -0.830 1.347 -1.872
H 1.641 0.180 -2.875
H 0.436 0.836 -3.740
H 0.583 1.877 -0.082
H 2.262 -0.479 -0.949
H 2.803 1.064 -0.297
H 2.109 0.377 1.815
H 0.569 -1.303 2.213
H 0.839 -1.919 0.580

Harmonic vibrations (cm^-1): 84, 134, 176, 206, 212, 233, 245, 286, 335, 363, 390, 418, 529, 554, 597, 600, 637, 763, 799, 818, 860, 883, 913, 928, 950, 956, 986, 996, 1023, 1051, 1090, 1103, 1121, 1127, 1134, 1158, 1169, 1184, 1201, 1229, 1252, 1266, 1293, 1310, 1322, 1330, 1351, 1359, 1369, 1375, 1432, 1459, 1474, 1482, 1490, 1492, 1498, 1505, 1510, 1529, 1662, 2992, 3019, 3025, 3026, 3031, 3034, 3067, 3083, 3084, 3092, 3119, 3124, 3126, 3494, 3502, 3512, 3586
Zero-point energy: 161.7 kcal/mol
Entropy at 298.15 K (vibrations below 60 cm^-1 counted as 60): 412.7 J/(mol K)
Rotational constants (GHz): 1.667, 0.963, 0.760

### CN[C@@]12CC[C@@H](O)C[C@@H]1CC2, C9H17NO

28
CN[C@@]12CC[C@@H](O)C[C@@H]1CC2
C 1.816 -2.187 -0.679
N 1.554 -0.764 -0.816
C 0.789 -0.124 0.237
C 0.717 1.370 -0.082
C -0.347 1.694 -1.124
C -1.719 1.319 -0.589
O -2.765 1.731 -1.460
C -1.790 -0.176 -0.318
C -0.626 -0.694 0.509
C -0.431 -0.322 1.998
C 1.096 -0.340 1.748
H 2.286 -2.473 0.269
H 0.890 -2.751 -0.780
H 2.473 -2.497 -1.488
H 2.428 -0.269 -0.937
H 1.703 1.706 -0.413
H 0.494 1.929 0.830
H -0.337 2.756 -1.370
H -0.151 1.132 -2.042
H -1.900 1.875 0.334
H -2.671 1.238 -2.279
H -1.777 -0.682 -1.289
H -2.742 -0.421 0.159
H -0.587 -1.782 0.438
H -0.825 -1.020 2.732
H -0.795 0.677 2.229
H 1.503 -1.332 1.941
H 1.714 0.408 2.243

Harmonic vibrations (cm^-1): 56, 102, 161, 207, 226, 245, 261, 305, 334, 338, 368, 428, 458, 505, 523, 588, 665, 700, 734, 799, 820, 858, 886, 936, 939, 968, 1005, 1018, 1038, 1065, 1083, 1096, 1131, 1137, 1148, 1158, 1176, 1191, 1215, 1230, 1246, 1254, 1265, 1298, 1309, 1329, 1349, 1369, 1389, 1393, 1405, 1434, 1461, 1476, 1480, 1486, 1499, 1503, 1506, 1515, 1533, 2992, 3004, 3026, 3028, 3046, 3058, 3063, 3068, 3072, 3075, 3087, 3093, 3114, 3126, 3132, 3526, 3821
Zero-point energy: 160.0 kcal/mol
Entropy at 298.15 K (vibrations below 60 cm^-1 counted as 60): 420.4 J/(mol K)
Rotational constants (GHz): 1.769, 0.812, 0.745

### CN[C@@]12CC[C@H](O)C[C@H]1CC2, C9H17NO

28
CN[C@@]12CC[C@H](O)C[C@H]1CC2
C 0.854 -2.616 0.156
N -0.038 -1.496 0.422
C 0.605 -0.186 0.279
C 0.876 0.078 -1.189
C -0.497 0.113 -1.888
C -1.540 1.045 -1.250
O -1.189 2.418 -1.452
C -1.699 0.876 0.268
C -0.298 0.928 0.824
C 0.297 0.681 2.226
C 1.549 0.121 1.479
H 1.824 -2.545 0.664
H 1.043 -2.695 -0.914
H 0.370 -3.538 0.471
H -0.403 -1.586 1.361
H 1.380 1.041 -1.286
H 1.511 -0.672 -1.662
H -0.911 -0.896 -1.890
H -0.375 0.411 -2.934
H -2.504 0.851 -1.732
H -1.046 2.551 -2.391
H -2.176 -0.081 0.475
H -2.339 1.677 0.639
H 0.148 1.864 0.481
H 0.438 1.548 2.867
H -0.217 -0.093 2.796
H 2.079 -0.719 1.926
H 2.256 0.919 1.254

Harmonic vibrations (cm^-1): 90, 123, 181, 186, 230, 265, 271, 324, 338, 357, 414, 424, 477, 500, 546, 601, 702, 712, 770, 798, 825, 861, 896, 915, 919, 947, 985, 1008, 1025, 1067, 1076, 1091, 1109, 1133, 1152, 1165, 1172, 1183, 1186, 1223, 1228, 1253, 1268, 1286, 1301, 1339, 1345, 1360, 1383, 1393, 1419, 1434, 1457, 1471, 1474, 1483, 1494, 1501, 1510, 1517, 1531, 2980, 3005, 3024, 3045, 3050, 3058, 3060, 3064, 3076, 3084, 3096, 3108, 3114, 3121, 3126, 3530, 3839
Zero-point energy: 160.2 kcal/mol
Entropy at 298.15 K (vibrations below 60 cm^-1 counted as 60): 411.5 J/(mol K)
Rotational constants (GHz): 1.678, 0.980, 0.788

### CN[C@@]12CC[C@@H](OC(F)(F)F)[C@@H]1NCC[C@@H]2Oc1ccc[nH]1, C14H20F3N3O2

42
CN[C@@]12CC[C@@H](OC(F)(F)F)[C@@H]1NCC[C@@H]2Oc1ccc[nH]1
C 0.481 3.365 -1.301
N -0.685 2.597 -0.900
C -0.444 1.379 -0.135
C 0.037 1.681 1.295
C -0.661 0.659 2.223
C -1.583 -0.166 1.322
O -2.883 -0.412 1.912
C -3.004 -1.576 2.548
F -2.908 -2.630 1.721
F -4.189 -1.623 3.130
F -2.065 -1.755 3.489
C -1.800 0.707 0.093
N -2.321 0.103 -1.117
C -1.430 -0.888 -1.712
C -0.120 -0.213 -2.087
C 0.524 0.427 -0.865
O 0.927 -0.593 0.063
C 2.106 -1.192 -0.218
C 3.059 -1.019 -1.191
C 4.093 -1.967 -0.906
C 3.729 -2.668 0.209
N 2.504 -2.186 0.622
H 0.147 4.310 -1.725
H 1.131 2.878 -2.038
H 1.084 3.593 -0.422
H -1.268 2.373 -1.696
H 1.121 1.627 1.380
H -0.274 2.696 1.538
H 0.051 0.024 2.745
H -1.269 1.163 2.973
H -1.142 -1.122 1.057
H -2.489 1.502 0.395
H -3.237 -0.287 -0.943
H -1.221 -1.737 -1.048
H -1.912 -1.284 -2.604
H -0.309 0.559 -2.835
H 0.571 -0.936 -2.521
H 1.418 0.990 -1.139
H 3.030 -0.322 -2.009
H 4.998 -2.109 -1.469
H 4.222 -3.459 0.742
H 1.981 -2.490 1.421

Harmonic vibrations (cm^-1): 22, 30, 40, 49, 54, 78, 88, 113, 152, 167, 176, 192, 216, 232, 253, 296, 313, 330, 346, 369, 404, 426, 439, 462, 475, 498, 532, 551, 589, 622, 630, 634, 640, 643, 677, 689, 702, 723, 750, 766, 778, 796, 824, 859, 875, 887, 896, 931, 952, 978, 985, 1002, 1019, 1035, 1050, 1056, 1084, 1094, 1096, 1106, 1112, 1123, 1140, 1149, 1170, 1177, 1192, 1201, 1209, 1242, 1244, 1256, 1265, 1278, 1288, 1299, 1318, 1321, 1329, 1334, 1347, 1358, 1377, 1388, 1401, 1422, 1428, 1448, 1459, 1478, 1486, 1489, 1496, 1504, 1506, 1509, 1519, 1534, 1537, 1622, 2981, 2984, 3042, 3048, 3064, 3066, 3077, 3078, 3094, 3102, 3111, 3121, 3127, 3140, 3254, 3269, 3285, 3526, 3543, 3689
Zero-point energy: 217.6 kcal/mol
Entropy at 298.15 K (vibrations below 60 cm^-1 counted as 60): 610.2 J/(mol K)
Rotational constants (GHz): 0.370, 0.213, 0.165

### CN[C@@]12CC[C@@H](OC(F)(F)F)[C@@H]1NCC[C@H]2Oc1ccc[nH]1, C14H20F3N3O2

42
CN[C@@]12CC[C@@H](OC(F)(F)F)[C@@H]1NCC[C@H]2Oc1ccc[nH]1
C 0.179 -2.595 0.778
N -0.449 -1.684 -0.171
C 0.327 -0.504 -0.534
C 1.459 -0.939 -1.472
C 0.717 -1.354 -2.747
C -0.511 -0.438 -2.818
O -1.675 -1.261 -3.039
C -2.656 -0.691 -3.740
F -3.666 -1.542 -3.812
F -3.105 0.445 -3.190
F -2.288 -0.381 -4.992
C -0.561 0.330 -1.486
N -0.079 1.685 -1.738
C 0.257 2.410 -0.518
C 1.301 1.694 0.328
C 0.817 0.296 0.682
O -0.310 0.398 1.563
C -0.009 0.630 2.860
C 1.164 0.725 3.567
C 0.789 0.953 4.929
C -0.576 0.989 4.992
N -1.056 0.792 3.713
H 1.084 -3.020 0.347
H -0.506 -3.419 0.968
H 0.437 -2.137 1.739
H -1.330 -1.373 0.216
H 2.132 -0.103 -1.664
H 2.062 -1.745 -1.057
H 0.361 -2.376 -2.655
H 1.334 -1.283 -3.641
H -0.447 0.280 -3.636
H -1.582 0.397 -1.107
H 0.738 1.653 -2.338
H -0.660 2.534 0.060
H 0.602 3.406 -0.795
H 1.501 2.245 1.249
H 2.244 1.628 -0.220
H 1.601 -0.271 1.193
H 2.163 0.655 3.175
H 1.459 1.077 5.761
H -1.245 1.136 5.819
H -2.018 0.759 3.434

Harmonic vibrations (cm^-1): 24, 30, 36, 47, 62, 73, 97, 147, 152, 166, 187, 202, 233, 266, 270, 279, 303, 332, 353, 370, 392, 410, 429, 457, 481, 495, 508, 553, 597, 623, 626, 634, 643, 652, 676, 696, 702, 736, 748, 769, 779, 833, 859, 862, 888, 890, 900, 907, 926, 953, 977, 992, 1006, 1041, 1049, 1055, 1069, 1086, 1092, 1105, 1106, 1126, 1140, 1158, 1164, 1167, 1182, 1184, 1222, 1223, 1246, 1263, 1273, 1277, 1289, 1299, 1302, 1321, 1327, 1334, 1340, 1364, 1377, 1382, 1395, 1400, 1428, 1448, 1458, 1483, 1488, 1496, 1501, 1504, 1505, 1512, 1515, 1536, 1538, 1623, 2996, 3031, 3042, 3050, 3063, 3068, 3078, 3085, 3086, 3089, 3104, 3113, 3125, 3141, 3254, 3268, 3284, 3496, 3538, 3691
Zero-point energy: 217.6 kcal/mol
Entropy at 298.15 K (vibrations below 60 cm^-1 counted as 60): 606.1 J/(mol K)
Rotational constants (GHz): 0.579, 0.146, 0.144